Heats of reaction (computed, gas phase, 298.15 K, from a machine-learned potential, ±3 kJ/mol)

| reaction | type | reaction enthalpy (kJ/mol) |
| --- | --- | --- |
| CNc1ccccc1OC(O)C=COC + C (methane) → C=COC (methyl vinyl ether) + CNc1ccccc1OC(C)O | exchange of groups with methane | 6.6 |
| CNc1ccccc1OC(O)C=COC + O (water) → CNc1ccccc1OC(O)CC(O)OC | addition of water to the C=C bond | -65.0 |
| CNc1ccccc1OC(O)C=COC + O[N+](=O)[O-] (nitric acid) → CNc1c(OC(O)C=COC)cccc1[N+](=O)[O-] + O (water) | nitration of the aromatic ring with nitric acid | -114.7 |
| CNc1ccccc1OC(O)C=COC + O (water) → CNc1ccccc1OC(O)C(O)COC | addition of water to the C=C bond | -37.0 |
| CNc1ccccc1OC(O)C=COC + ClCl (chlorine) → CNc1ccccc1OC(O)C=COCCl + Cl (hydrogen chloride) | chlorination of a saturated carbon | -120.9 |
| CNc1ccccc1OC(O)C=COC + ClCl (chlorine) → COC=CC(O)Oc1ccccc1NCCl + Cl (hydrogen chloride) | chlorination of a saturated carbon | -136.2 |
| CNc1ccccc1OC(O)C=COC + C (methane) → CC=COC + CNc1ccccc1OCO | exchange of groups with methane | 28.8 |
| CNc1ccccc1OC(O)C=COC + C=CC=C (1,3-butadiene) → CNc1ccccc1OC(O)C1CC=CCC1OC | Diels-Alder reaction with 1,3-butadiene | -176.2 |
| NCC1CC(F)CCC1=O + C (methane) → CC1CC(F)CCC1=O + CN (methylamine) | exchange of groups with methane | 24.8 |
| NCC1CC(F)CCC1=O + CN (methylamine) → CN=C1CCC(F)CC1CN + O (water) | imine formation with methylamine | 0.8 |
| NCC1CC(F)CCC1=O + NO (hydroxylamine) → NCC1CC(F)CCC1=NO + O (water) | oxime formation | -39.1 |
| NCC1CC(F)CCC1=O + O (water) → NCC1CC(F)CCC1(O)O | hydration of the carbonyl group | -37.9 |
| NCC1CC(F)CCC1=O + ClCl (chlorine) → NCC1CC(F)(Cl)CCC1=O + Cl (hydrogen chloride) | chlorination of a saturated carbon | -135.0 |
| NCC1CC(F)CCC1=O + [H][H] (hydrogen) → NCC1CC(F)CCC1O | hydrogenation of the C=O bond | -69.4 |
| NCC1CC(F)CCC1=O + C#N (hydrogen cyanide) → N#CC1(O)CCC(F)CC1CN | addition of hydrogen cyanide to the carbonyl group | -68.2 |
| NCC1CC(F)CCC1=O + ClCl (chlorine) → NCC1(Cl)CC(F)CCC1=O + Cl (hydrogen chloride) | chlorination of a saturated carbon | -124.1 |
| CCC(CC(C)C)=NO + [H][H] (hydrogen) → CCC(CC(C)C)NO | hydrogenation of the C=N bond | -43.0 |
| CCC(CC(C)C)=NO + ClCl (chlorine) → CC(C)CC(CCCl)=NO + Cl (hydrogen chloride) | chlorination of a saturated carbon | -118.8 |
| CCC(CC(C)C)=NO + C (methane) → CC(C)C (isobutane) + CCC(C)=NO | exchange of groups with methane | 9.6 |
| CCC(CC(C)C)=NO + ClCl (chlorine) → CCC(CC(C)CCl)=NO + Cl (hydrogen chloride) | chlorination of a saturated carbon | -123.2 |